Reaction thermochemistry (computed, isolated molecules, 298.15 K, ±2 kJ/mol)

| reaction | type | ΔH (kJ/mol) | ΔG (kJ/mol) |
| --- | --- | --- | --- |
| CC(F)CC(C)(C)C + ClCl ⇌ CC(C)(C)CC(C)(F)Cl + Cl | chlorination of a saturated carbon | -126 | -121 |
| CC(F)CC(C)(C)C + C ⇌ CC + CC(C)CC(C)F | exchange of groups with methane | 16 | 10 |